A distorted molecule: calculated positions (Å) and forces (eV/Å, ±0.009); atoms in the order of the SMILES, hydrogens last

# CC(=O)C=C=CCc1ccccc1

Energy above the relaxed shape: 9.390 eV

atom x y z Fx Fy Fz
C1 -1.653 -2.255 -0.171 -3.071 -4.283 -6.294
C2 -2.646 -1.229 -0.231 -3.074 1.734 -2.372
O3 -3.666 -1.225 -0.965 1.821 -0.456 1.430
C4 -2.332 -0.028 0.490 2.712 -1.534 2.424
C5 -1.335 -0.055 1.384 -2.816 0.443 -3.038
C6 -0.318 -0.177 2.113 -2.166 -2.298 4.971
C7 0.973 0.170 2.068 11.230 4.963 -5.334
C8 1.345 0.540 0.337 -9.960 22.166 21.181
C9 1.631 -0.284 -0.322 6.231 -12.647 -21.657
C10 1.740 0.108 -1.793 0.495 0.131 0.950
C11 1.576 1.374 -2.276 -1.349 0.635 -0.736
C12 1.119 2.366 -1.396 -1.649 -1.989 5.288
C13 0.889 1.919 0.014 1.908 1.484 -3.030
H14 -1.568 -2.770 0.674 1.186 -1.491 3.604
H15 -0.863 -2.072 -0.835 1.705 0.534 0.004
H16 -2.201 -3.256 -0.967 1.316 2.782 2.302
H17 -2.983 0.738 0.519 -2.155 2.528 -0.294
H18 -0.405 -0.595 3.132 -1.368 -0.258 -0.176
H19 1.440 1.269 2.465 -1.860 -3.074 -0.228
H20 1.922 -0.532 2.064 -2.527 0.587 1.235
H21 1.906 -1.192 -0.303 1.603 -6.588 1.501
H22 2.042 -0.641 -2.461 0.271 -1.078 -0.836
H23 1.475 1.683 -3.339 0.762 -0.914 0.597
H24 0.601 3.268 -1.638 0.473 0.645 -0.588
H25 0.608 2.765 0.745 0.282 -2.025 -0.903